## Reaction thermochemistry, computed (gas phase, 298.15 K, ±0.6 kcal/mol)

reaction: heat of reaction (kcal/mol)
O=[N+]([O-])C1CCCCCO1 + ClCl -> O=[N+]([O-])C1CCC(Cl)CCO1 + Cl: -29.9
O=[N+]([O-])C1CCCCCO1 + ClCl -> O=[N+]([O-])C1CCCC(Cl)CO1 + Cl: -30.4
O=[N+]([O-])C1CCCOC1 + 3 [H][H] -> NC1CCCOC1 + 2 O: -104.2
O=[N+]([O-])C1CCCOC1 + ClCl -> O=[N+]([O-])C1(Cl)CCCOC1 + Cl: -27.3
O=[N+]([O-])C1CCCSC1 + 3 [H][H] -> NC1CCCSC1 + 2 O: -103.7
O=[N+]([O-])C1CCCSC1 + ClCl -> O=[N+]([O-])C1CSCCC1Cl + Cl: -29.0